# Calculated conformers (isolated molecules, atoms numbered as in the SMILES, hydrogens last, from a machine-learned potential, ±0.004 eV)

## CC(C)c1ccccc1C[C@H]1CC[C@@H](C)C[C@@H](OCCO)C1

conformer: shape | ΔE (eV)
- 1: C1-C2-C4-C5 59°; C8-C9-C10-C11 103°; C9-C10-C11-C12 180°; C16-C17-O18-C19 -74°; C17-O18-C19-C20 -164° | 0.000
- 2: C1-C2-C4-C5 -64°; C8-C9-C10-C11 -104°; C9-C10-C11-C12 67°; C16-C17-O18-C19 -83°; C17-O18-C19-C20 -87°; hydrogen bond O21-H···O18 2.26 Å | 0.030
- 3: C1-C2-C4-C5 60°; C8-C9-C10-C11 -103°; C9-C10-C11-C12 66°; C16-C17-O18-C19 62°; C17-O18-C19-C20 168° | 0.042
- 4: C1-C2-C4-C5 -30°; C8-C9-C10-C11 -46°; C9-C10-C11-C12 176°; C16-C17-O18-C19 -80°; C17-O18-C19-C20 172° | 0.082
- 5: C1-C2-C4-C5 -89°; C8-C9-C10-C11 -77°; C9-C10-C11-C12 169°; C16-C17-O18-C19 -70°; C17-O18-C19-C20 -174° | 0.122

## C[C@H]1CC[C@](Cc2cnnnc2)(S(C)(=O)=O)C1

- 1: C4-C5-C6-C7 57°; C5-C6-C7-C8 93°; C4-C5-S13-C14 59° | 0.000
- 2: C4-C5-C6-C7 -66°; C5-C6-C7-C8 -97°; C4-C5-S13-C14 46° | 0.006
- 3: C4-C5-C6-C7 55°; C5-C6-C7-C8 -90°; C4-C5-S13-C14 -64° | 0.012
- 4: C4-C5-C6-C7 179°; C5-C6-C7-C8 103°; C4-C5-S13-C14 -152° | 0.038